Calculated geometry (isolated molecules, Å, at the energy minimum)

16
C5H9FSi
C 0.537 0.471 -1.309
H 0.188 3.361 0.825
H -1.237 0.725 -0.046
C -1.440 -2.005 0.101
F -2.109 -3.153 -0.096
H 1.490 -0.693 0.279
H -0.098 0.286 -2.163
H 0.177 1.717 2.570
C -0.156 0.759 0.009
Si 0.587 1.984 1.176
C -0.229 -1.817 -0.401
H 0.226 -2.623 -0.965
H -1.999 -1.298 0.696
C 0.540 -0.565 -0.226
H 1.464 0.983 -1.526
H 2.058 1.869 1.077

Structure: F/C=C/[C@H]1C[C@@H]1[SiH3]

16
C5H9FSi
F 2.678 0.375 1.931
H 1.160 0.812 -0.947
H -1.271 1.548 -0.449
C 1.235 0.597 0.110
H -1.607 -1.162 1.006
H -0.018 -2.427 -1.454
H 0.152 0.200 1.934
H 3.365 0.833 0.086
H -2.300 -1.797 -1.837
C -1.291 0.936 0.442
C -1.094 -0.553 0.272
C 2.457 0.620 0.627
H -1.966 1.276 1.212
Si -0.973 -1.301 -1.418
C 0.006 0.316 0.871
H -0.532 -0.274 -2.385

Structure: F/C=C\[C@H]1C[C@H]1[SiH3]

16
C5H9FSi
H -2.057 0.634 -0.654
C 2.332 1.563 -0.239
Si -1.383 -1.577 1.281
H -0.439 -2.176 2.246
H -2.099 -0.460 1.932
C 1.390 0.772 -0.734
C 0.087 0.514 -0.104
C -1.103 0.241 -0.976
H 3.293 1.758 -0.689
H -0.947 0.247 -2.044
H -2.362 -2.607 0.881
H 1.615 0.280 -1.672
H -0.098 1.062 0.809
H 0.105 -1.582 -0.771
C -0.493 -0.892 -0.187
F 2.161 2.223 0.922

Structure: F/C=C\[C@H]1C[C@@H]1[SiH3]

27
C12H10BF3O
C -0.673 -1.557 -1.509
C -1.010 -0.551 -0.601
C 0.090 2.650 -0.325
C 0.121 3.718 1.597
B -0.441 1.672 -1.358
F 1.723 -4.678 -0.223
H -0.921 -1.433 -2.555
H -2.256 0.532 -1.960
H -0.267 3.947 2.573
C 1.176 3.493 -0.334
C -0.028 -2.712 -1.087
H -0.902 0.062 1.451
F 0.046 -5.063 1.067
H 1.870 3.587 -1.151
C -0.022 -1.872 1.173
O -0.560 2.803 0.888
H -2.316 1.116 -0.284
F 1.720 -3.930 1.799
C 1.199 4.183 0.905
C -1.665 0.729 -1.067
C -0.664 -0.720 0.742
H 0.226 -3.484 -1.797
H 0.163 1.579 -2.382
C 0.950 -4.131 0.724
H 1.905 4.919 1.244
C 0.297 -2.868 0.256
H 0.239 -1.993 2.214

Structure: FC(F)(F)c1ccc(CBc2ccco2)cc1

25
C7H15N3
N -1.217 -0.402 -1.939
H 1.164 0.752 -0.647
C -0.702 1.544 1.323
H 1.585 -0.483 -2.389
H 1.355 -0.601 2.849
H 2.320 -1.100 0.619
C 1.255 -0.892 0.733
C -0.236 -1.393 -2.360
H -1.186 -1.001 0.035
N -0.324 0.410 2.167
C 1.058 -0.027 1.971
H 1.734 0.841 1.906
N 1.058 -1.053 -1.743
H -0.443 0.668 3.135
H -0.153 -1.451 -3.443
H 0.183 2.151 1.089
H -1.061 0.451 -2.469
H -2.454 0.978 0.185
H -1.381 2.185 1.884
H -0.561 -2.363 -1.983
C 0.733 -0.251 -0.544
H 0.750 -1.851 0.865
H -1.278 1.928 -0.710
C -0.812 -0.160 -0.553
C -1.386 1.120 0.020

Structure: C1C[C@H]2NCN[C@@H]2CCN1

22
C7H12O3
H -0.087 1.470 -1.518
H -0.151 1.953 2.816
H 1.342 1.823 0.984
C 0.040 -2.655 -1.185
H -1.345 1.981 0.011
C -0.524 0.153 0.790
O -0.954 -2.455 -1.831
O 0.955 2.671 1.217
H -2.132 1.371 1.460
H -0.567 -0.501 1.657
H 1.782 -1.648 -0.566
C 0.731 -1.675 -0.269
H -0.205 -0.066 -2.388
H 1.358 0.517 -1.832
H -0.775 3.369 1.967
C -1.165 1.494 0.968
C 0.298 0.457 -1.575
H 0.183 -4.417 -1.784
H 0.704 -2.104 0.733
C 0.122 -0.301 -0.292
C -0.294 2.403 1.829
O 0.684 -3.842 -1.192

Structure: C/C(=C\CCO)CC(=O)O